**Electron affinities of radicals (computed, gas phase, 298.15 K, machine-learned potential, ±0.6 kcal/mol)**

| radical | anion | electron affinity (kcal/mol) |
| --- | --- | --- |
| O=C(O)[CH]c1cccc2ccccc12 | O=C(O)[CH-]c1cccc2ccccc12 | 55.4 |
| [O]C(=O)Cc1cccc2ccccc12 | O=C([O-])Cc1cccc2ccccc12 | 83.6 |
| [O]C(=O)c1cccc2ccccc12 | O=C([O-])c1cccc2ccccc12 | 84.2 |